# Vibrations of CCc1cccc2cc(C(C)(C)C)[nH]c12, C14H19N (calculated, gas phase, harmonic)

Harmonic vibrations (cm^-1): 30, 63, 82, 115, 136, 200, 204, 231, 239, 263, 280, 288, 295, 321, 337, 352, 366, 426, 446, 490, 538, 550, 569, 611, 620, 702, 712, 757, 779, 792, 817, 838, 879, 902, 945, 956, 958, 964, 971, 986, 1025, 1050, 1052, 1074, 1093, 1110, 1136, 1183, 1214, 1246, 1253, 1266, 1271, 1290, 1333, 1358, 1365, 1384, 1400, 1404, 1414, 1429, 1437, 1477, 1485, 1488, 1493, 1497, 1503, 1509, 1510, 1515, 1520, 1538, 1598, 1644, 1661, 3018, 3026, 3029, 3036, 3036, 3078, 3099, 3103, 3111, 3112, 3114, 3117, 3118, 3120, 3168, 3183, 3199, 3256, 3684
Zero-point energy: 783 kJ/mol
Entropy at 298.15 K (vibrations below 60 cm^-1 counted as 60): 501.9 J/(mol K)
Rotational constants (GHz): 1.018, 0.410, 0.320